Effects of one substituent (computed, gas phase, 298.15 K, from a machine-learned potential, ±0.5 kcal/mol)

Bond dissociation enthalpy

substituent: molecule | product | bond dissociation enthalpy (kcal/mol)
isopropyl: CC(C)CNCC(=O)O | CC(C)CN[CH]C(=O)O + [H] | 78.1
H: CNCC(=O)O | CN[CH]C(=O)O + [H] | 78.7
amino: NCNCC(=O)O | NCN[CH]C(=O)O + [H] | 78.9
formyl: O=CCNCC(=O)O | O=CCN[CH]C(=O)O + [H] | 79.2
cyclopropyl: O=C(O)CNCC1CC1 | O=C(O)[CH]NCC1CC1 + [H] | 79.4
methoxy: COCNCC(=O)O | COCN[CH]C(=O)O + [H] | 80.2
methoxycarbonyl: COC(=O)CNCC(=O)O | COC(=O)CN[CH]C(=O)O + [H] | 80.2
trifluoromethyl: O=C(O)CNCC(F)(F)F | O=C(O)[CH]NCC(F)(F)F + [H] | 80.4
fluoro: O=C(O)CNCF | O=C(O)[CH]NCF + [H] | 82.1
hydroxymethyl: O=C(O)CNCCO | O=C(O)[CH]NCCO + [H] | 82.2
methylsulfonyl: CS(=O)(=O)CNCC(=O)O | CS(=O)(=O)CN[CH]C(=O)O + [H] | 82.5
chloro: O=C(O)CNCCl | O=C(O)[CH]NCCl + [H] | 82.6

tert-butyl: CC(C)(C)C(S)NC(=O)c1ccccc1 | CC(C)(C)C(S)[N]C(=O)c1ccccc1 + [H] | 103.2
amino: NC(S)NC(=O)c1ccccc1 | NC(S)[N]C(=O)c1ccccc1 + [H] | 104.0
methoxy: COC(S)NC(=O)c1ccccc1 | COC(S)[N]C(=O)c1ccccc1 + [H] | 104.4
vinyl: C=CC(S)NC(=O)c1ccccc1 | C=CC(S)[N]C(=O)c1ccccc1 + [H] | 105.1
hydroxymethyl: O=C(NC(S)CO)c1ccccc1 | O=C([N]C(S)CO)c1ccccc1 + [H] | 105.4
H: O=C(NCS)c1ccccc1 | O=C([N]CS)c1ccccc1 + [H] | 106.0
acetamido: CC(=O)NC(S)NC(=O)c1ccccc1 | CC(=O)NC(S)[N]C(=O)c1ccccc1 + [H] | 106.1
bromo: O=C(NC(S)Br)c1ccccc1 | O=C([N]C(S)Br)c1ccccc1 + [H] | 106.4
methylsulfonyl: CS(=O)(=O)C(S)NC(=O)c1ccccc1 | CS(=O)(=O)C(S)[N]C(=O)c1ccccc1 + [H] | 106.5
aminomethyl: NCC(S)NC(=O)c1ccccc1 | NCC(S)[N]C(=O)c1ccccc1 + [H] | 107.7
carbamoyl: NC(=O)C(S)NC(=O)c1ccccc1 | NC(=O)C(S)[N]C(=O)c1ccccc1 + [H] | 107.8
nitro: O=C(NC(S)[N+](=O)[O-])c1ccccc1 | O=C([N]C(S)[N+](=O)[O-])c1ccccc1 + [H] | 108.4

Esterification with methanol with CO

substituent: molecule | product | reaction enthalpy (kcal/mol)
chloromethyl: Nc1ccc(C(NCCl)C(=O)O)cc1 | COC(=O)C(NCCl)c1ccc(N)cc1 + O | -6.6
chloro: Nc1ccc(C(NCl)C(=O)O)cc1 | COC(=O)C(NCl)c1ccc(N)cc1 + O | -5.5
trifluoromethoxy: Nc1ccc(C(NOC(F)(F)F)C(=O)O)cc1 | COC(=O)C(NOC(F)(F)F)c1ccc(N)cc1 + O | -5.4
phenyl: Nc1ccc(C(Nc2ccccc2)C(=O)O)cc1 | COC(=O)C(Nc1ccccc1)c1ccc(N)cc1 + O | -5.3
H: Nc1ccc(C(N)C(=O)O)cc1 | COC(=O)C(N)c1ccc(N)cc1 + O | -5.3
cyclopropyl: Nc1ccc(C(NC2CC2)C(=O)O)cc1 | COC(=O)C(NC1CC1)c1ccc(N)cc1 + O | -5.3
methyl: CNC(C(=O)O)c1ccc(N)cc1 | CNC(C(=O)OC)c1ccc(N)cc1 + O | -4.6
acetamido: CC(=O)NNC(C(=O)O)c1ccc(N)cc1 | COC(=O)C(NNC(C)=O)c1ccc(N)cc1 + O | -3.5